Reaction thermochemistry, computed (isolated molecules, 298.15 K, ±0.6 kcal/mol)

reaction: type, heat of reaction (kcal/mol)
C1CC2NCSCC2N1 + ClCl = ClC1NC2CCNC2CS1 + Cl: chlorination of a saturated carbon, -31.4
C1CC2NCSCC2N1 + OO = O=S1CNC2CCNC2C1 + O: oxidation of the sulfur atom with hydrogen peroxide, -49.8
C1CC2NCSCC2N1 + ClCl = ClC1SCNC2CCNC21 + Cl: chlorination of a saturated carbon, -31.4
C1CC2NSCC12 + ClCl = ClC12CCC1CSN2 + Cl: chlorination of a saturated carbon, -32.6
C1CC2NSCC12 + [H][H] = C1CCNSCC1: opening of the four-membered ring with hydrogen, -28.4
C1CC2NSCC12 + [H][H] = CCC1CCSN1: opening of the four-membered ring with hydrogen, -31.5
C1CC2NSCC12 + ClCl = ClC1CC2CSNC12 + Cl: chlorination of a saturated carbon, -26.5
C1CC2OCC2S1 + ClCl = ClC12CCSC1CO2 + Cl: chlorination of a saturated carbon, -33.6
C1CC2OCC2S1 + OO = O=S1CCC2OCC21 + O: oxidation of the sulfur atom with hydrogen peroxide, -51.0
C1CC2OCC2S1 + ClCl = ClC1CC2OCC2S1 + Cl: chlorination of a saturated carbon, -27.3
C1CC2OCCC2CN1 + ClCl = ClC12CCNCC1CCO2 + Cl: chlorination of a saturated carbon, -33.8
C1CC2OCCC2CN1 + ClCl = ClC1COC2CCNCC12 + Cl: chlorination of a saturated carbon, -28.1
C1CC2OCCC2N1 + ClCl = ClC12CCOC1CCN2 + Cl: chlorination of a saturated carbon, -35.3
C1CC2OCCC2N1 + ClCl = ClC12CCNC1CCO2 + Cl: chlorination of a saturated carbon, -35.0
C1CC2OCOC2C1 + ClCl = ClC1CC2OCOC2C1 + Cl: chlorination of a saturated carbon, -30.6
C1CC2OCOC2C1 + ClCl = ClC1CCC2OCOC12 + Cl: chlorination of a saturated carbon, -30.8
C1CC2OCOC2CN1 + ClCl = ClC1OC2CCNCC2O1 + Cl: chlorination of a saturated carbon, -36.1
C1CC2OCOC2CN1 + ClCl = ClC12CNCCC1OCO2 + Cl: chlorination of a saturated carbon, -35.7